Reaction enthalpies from bond strengths (calculated, gas phase, 298.15 K, bond dissociation enthalpies in kJ/mol, ±2 kJ/mol)

CC(=O)CC#CCC(F)(F)F + ammonia, N -> CC(=O)CC#CCN + fluoroform, FC(F)F: ΔH 63.2 kJ/mol
  broken: C-C in CC(=O)CC#CCC(F)(F)F 367.9, N-H in ammonia, N 448.6
  formed: C-N in CC(=O)CC#CCN 307.2, C-H in fluoroform, FC(F)F 446.1

C=Cc1ccc2nc(C(C)C)[nH]c2c1 + hydrogen, [H][H] -> C=Cc1ccc2nc(CC)[nH]c2c1 + methane, C: ΔH -46.8 kJ/mol
  broken: C-C in C=Cc1ccc2nc(C(C)C)[nH]c2c1 317.5, H-H in hydrogen, [H][H] 435.4
  formed: C-H in C=Cc1ccc2nc(CC)[nH]c2c1 361.7, C-H in methane, C 438.0